# Isomers of C11H10O2S (computed, gas phase, 298.15 K, ±1 kJ/mol)

isomer: relative enthalpy (kJ/mol)
- CC#C[C@H]1C(=O)OC[C@@H]1c1cccs1: 0.0
- CC#C[C@H]1C(=O)OC[C@H]1c1cccs1: 4.5